Molecules in contact, computed (gas phase, best geometry found, against the relaxed molecules far apart, ±0.4 kJ/mol)

| pair | interaction energy (kJ/mol) | closest contact |
| --- | --- | --- |
| ethylene (C=C) with methylphosphine (CP) | -6.9 | C···H 2.99 Å |
| thiophene (c1ccsc1) with thiophene (c1ccsc1) | -11.3 | H···C 2.88 Å |
| C=CCCS with bromomethane (CBr) | -12.7 | H···H 2.67 Å |
| C=CC[C@@H](C)Cl with methylamine (CN) | -17.9 | H···N 2.42 Å |
| OCCC(Cl)Cl with fluorobenzene (Fc1ccccc1) | -18.1 | H···C 2.80 Å |
| C#C[C@@H](C)Cl with ethanol (CCO) | -18.5 | H···O 2.24 Å |
| C=C(C)[C@@H]1CO1 with tetrahydrofuran (C1CCOC1) | -18.9 | H···O 2.51 Å |
| CC[C@@H](C)CN with formaldehyde (C=O) | -19.4 | H···H 2.52 Å |
| C[C@@H](O)[S@@](C)=O with hydrogen sulfide (S) | -23.9 | O···H 2.00 Å |
| C=CN(C)CF with hydrogen fluoride (F) | -30.4 | F···H 1.71 Å |
| O/N=C/CBr with 2-pyridone (O=c1cccc[nH]1) | -40.4 | H···O 1.75 Å |
| ammonium ([NH4+]) with 2-hydroxypyridine (Oc1ccccn1) | -131.8 | H···N 1.57 Å |